## Computed bond dissociation enthalpies (isolated molecules, 298.15 K, some bonds left out, ±0.5 kcal/mol)

### NCC(O)C(=O)CBr

bond,radicals formed,bond dissociation enthalpy (kcal/mol)
O-H,NCC([O])C(=O)CBr + [H],109.7
N-H,[NH]CC(O)C(=O)CBr + [H],102.2
C-H,N[CH]C(O)C(=O)CBr + [H],92.6
C-H,NCC(O)C(=O)[CH]Br + [H],92.5
C-O,NC[CH]C(=O)CBr + [OH],91.2
C-N,[NH2] + [CH2]C(O)C(=O)CBr,89.1
C-C,NCC(O)[C]=O + [CH2]Br,84.4
C-H,NC[C](O)C(=O)CBr + [H],81.1
C-C,NC[CH]O + O=[C]CBr,80.1
C-C,[CH2]N + O=C([CH]O)CBr,66.7
C-Br,[CH2]C(=O)C(O)CN + [Br],63.4

### CC(=O)N(C)CC1CC1

bond,radicals formed,bond dissociation enthalpy (kcal/mol)
C-H,CC(=O)N(C)CC1[CH]C1 + [H],108.6
C-H,CC(=O)N(C)C[C]1CC1 + [H],106.2
C-H,[CH2]C(=O)N(C)CC1CC1 + [H],98.8
C-H,CC(=O)N(C)[CH]C1CC1 + [H],93.9
C-H,[CH2]N(CC1CC1)C(C)=O + [H],91.8
C-C,[CH2]N(C)C(C)=O + [CH]1CC1,90.5
C-N,C[C]=O + C[N]CC1CC1,90.3
C-N,CC(=O)[N]CC1CC1 + [CH3],88.7
C-N,C[N]C(C)=O + [CH2]C1CC1,87.0
C-C,[CH3] + CN([C]=O)CC1CC1,85.9

### C=CCOCSC

bond,radicals formed,bond dissociation enthalpy (kcal/mol)
C-H,[CH]=CCOCSC + [H],111.5
C-H,C=[C]COCSC + [H],109.1
C-C,[CH]=C + [CH2]OCSC,97.7
C-H,[CH2]SCOCC=C + [H],94.5
C-H,C=CCO[CH]SC + [H],93.9
C-H,C=C[CH]OCSC + [H],81.3
C-O,C=CC[O] + [CH2]SC,79.9
C-S,C=CCOC[S] + [CH3],74.2
C-S,[CH2]OCC=C + C[S],71.6
C-O,[CH2]C=C + CSC[O],69.9

### C[Si](C)(C)CPC=O

bond,radicals formed,bond dissociation enthalpy (kcal/mol)
C-H,[CH2][Si](C)(C)CPC=O + [H],101.4
C-H,C[Si](C)(C)[CH]PC=O + [H],94.6
C-Si,[CH3] + C[Si](C)CPC=O,92.5
C-Si,C[Si](C)C + [CH2]PC=O,90.3
C-H,C[Si](C)(C)CP[C]=O + [H],83.1
P-H,C[Si](C)(C)C[P]C=O + [H],77.7
C-P,[CH2][Si](C)(C)C + O=C[PH],74.5
C-P,C[Si](C)(C)C[PH] + [CH]=O,62.9

### COCC1C=COC1

bond,radicals formed,bond dissociation enthalpy (kcal/mol)
C-H,COCC1[C]=COC1 + [H],118.4
C-H,COCC1C=[C]OC1 + [H],116.0
C-H,[CH2]OCC1C=COC1 + [H],95.9
C-H,CO[CH]C1C=COC1 + [H],95.5
C-H,COCC1[CH]OC=C1 + [H],94.1
C-O,C[O] + [CH2]C1C=COC1,86.5
C-O,[CH3] + [O]CC1C=COC1,85.0
C-H,COC[C]1C=COC1 + [H],82.1
C-C,[CH2]OC + [CH]1C=COC1,69.4

### C#CC(O)C(=O)OCO

bond,radicals formed,bond dissociation enthalpy (kcal/mol)
C-H,[C]#CC(O)C(=O)OCO + [H],133.5
O-H,C#CC([O])C(=O)OCO + [H],111.4
O-H,C#CC(O)C(=O)OC[O] + [H],107.5
C-C,[C]#C + O=C([CH]O)OCO,104.7
C-O,C#CC(O)C(=O)O[CH2] + [OH],100.9
C-O,C#CC(O)[C]=O + [O]CO,100.1
C-H,C#CC(O)C(=O)O[CH]O + [H],98.8
C-O,C#C[CH]C(=O)OCO + [OH],78.1
C-H,C#C[C](O)C(=O)OCO + [H],77.5
C-C,C#C[CH]O + O=[C]OCO,76.2